Calculated electron affinities of radicals (gas phase, 298.15 K, ±2 kJ/mol):

radical: anion, electron affinity (kJ/mol)
COc1cc(C([NH])=O)[nH]n1: COc1cc(C([NH-])=O)[nH]n1, 326
COC1=N[N]C(C(N)=O)=C1: COc1cc(C(N)=O)[n-]n1, 294